# Computed isomers of C13H22F3N3O (gas phase, 298.15 K, ±0.3 kcal/mol)

isomer	enthalpy above the lowest of these (kcal/mol)
CN[C@@H]1[C@@H]2N[C@]2(C(F)(F)F)[C@@H](C(C)(C)C)[C@@]1(N)C(C)=O	0.0
CN[C@@H]1[C@@H]2N[C@]2(C(F)(F)F)[C@@H](C(C)(C)C)[C@]1(N)C(C)=O	1.0